Computed forces (±0.009 eV/Å), one bond to hydrogen stretched or pressed. Atoms in the order of the SMILES, hydrogens last

molecule	bond	relaxed length (Å)	length (Å)	force on H, away from its neighbour (eV/Å)	energy above the relaxed shape (eV)
O=C1OC[C@@H](CCl)[C@@H]1c1ccc(F)cc1	C11–H23	1.080	1.295	-4.250	0.559